**Calculated electron affinities of radicals (isolated molecules, 298.15 K, ±3 kJ/mol)**

| radical | anion | electron affinity (kJ/mol) |
| --- | --- | --- |
| Cc1cc2ccc(N([O])CO)cc2c(NCc2cccnc2)c1C | Cc1cc2ccc(N([O-])CO)cc2c(NCc2cccnc2)c1C | 177 |
| Cc1cc2ccc(N(O)CO)cc2c([N]Cc2cccnc2)c1C | Cc1cc2ccc(N(O)CO)cc2c([N-]Cc2cccnc2)c1C | 200 |
| Cc1cc2cc(C(=O)O[C](Br)C#N)ncc2cc1F | Cc1cc2cc(C(=O)O[C-](Br)C#N)ncc2cc1F | 224 |
| Cc1cc2ccncc2cc1[N]CCCO | Cc1cc2ccncc2cc1[N-]CCCO | 242 |